Proton affinities of Oc1cncc(S)c1 (calculated, isolated molecules, 298.15 K, from a machine-learned potential, ±0.02 eV):

ion formed	atom	proton affinity (eV)
Oc1c[nH+]cc(S)c1	N	9.585
Oc1cncc([SH2+])c1	S	7.939
[OH2+]c1cncc(S)c1	O	7.381